Computed geometry (isolated molecules, Å, at the energy minimum):

COC(=O)c1cccc(OC(C)=O)c1CN, C11H13NO4

29
C11H13NO4
C -1.1129 0.2056 4.5788
O -0.8865 -0.5014 3.3538
C -0.2768 0.2232 2.4046
O 0.0333 1.3811 2.5617
C -0.0023 -0.5721 1.1771
C 0.2083 -1.9462 1.3011
C 0.5682 -2.7045 0.1968
C 0.7122 -2.0901 -1.0393
C 0.4817 -0.7298 -1.1473
O 0.7045 -0.1231 -2.3846
C -0.3664 -0.0600 -3.2286
C 0.0115 0.6552 -4.4879
O -1.4432 -0.5084 -2.9564
C 0.1106 0.0683 -0.0680
C -0.1397 1.5443 -0.2835
N 1.0376 2.3944 -0.1382
H -0.1692 0.5460 4.9968
H -1.5929 -0.5069 5.2394
H -1.7554 1.0643 4.4049
H 0.1013 -2.4089 2.2700
H 0.7421 -3.7655 0.2994
H 0.9984 -2.6481 -1.9190
H 0.2388 1.6933 -4.2509
H 0.9064 0.2102 -4.9158
H -0.8125 0.6082 -5.1902
H -0.5459 1.6870 -1.2830
H -0.8925 1.8942 0.4162
H 1.7849 2.0518 -0.7286
H 1.3565 2.3381 0.8208

Rotational constants (GHz): 1.003, 0.328, 0.277

COC(=O)c1cccc(S(C)(=O)=O)c1[N+](=O)[O-], C9H9NO6S

26
C9H9NO6S
C -0.6034 3.0212 -2.7580
O -0.3141 1.9074 -1.8995
C -1.1947 0.9115 -1.9621
O -2.1224 0.8600 -2.7270
C -0.8722 -0.1878 -1.0004
C -1.2269 -1.4809 -1.3806
C -0.9474 -2.5637 -0.5622
C -0.3152 -2.3636 0.6582
C 0.0405 -1.0802 1.0610
S 0.7481 -0.9066 2.6906
C 2.4783 -0.7520 2.3947
O 0.5295 -2.1556 3.3556
O 0.2563 0.3138 3.2483
C -0.2458 -0.0006 0.2282
N 0.0675 1.3690 0.6669
O -0.8762 2.0986 0.8932
O 1.2495 1.6639 0.7507
H -0.6180 2.6975 -3.7946
H -1.5676 3.4468 -2.4953
H 0.1943 3.7320 -2.5820
H -1.7287 -1.6083 -2.3288
H -1.2305 -3.5604 -0.8655
H -0.1164 -3.1853 1.3305
H 2.9300 -0.6507 3.3796
H 2.6570 0.1319 1.7911
H 2.8283 -1.6577 1.9075

Rotational constants (GHz): 0.819, 0.330, 0.261

COC(=O)c1cccc([N+](=O)[O-])c1C(C)C, C11H13NO4

29
C11H13NO4
C 3.5422 -2.3852 -0.0430
O 2.5714 -1.5934 0.6524
C 1.4549 -1.3479 -0.0526
O 1.2978 -1.7341 -1.1839
C 0.4530 -0.5888 0.7571
C 0.4358 -0.8382 2.1305
C -0.4856 -0.2182 2.9591
C -1.3913 0.6688 2.4055
C -1.3647 0.8939 1.0376
N -2.4067 1.8164 0.5663
O -2.3995 2.9478 1.0276
O -3.2351 1.3798 -0.2186
C -0.4580 0.3051 0.1530
C -0.3716 0.6447 -1.3267
C -0.5436 2.1333 -1.6427
C -1.3099 -0.2216 -2.1698
H 4.3631 -2.5117 0.6528
H 3.1164 -3.3462 -0.3189
H 3.8733 -1.8716 -0.9414
H 1.1598 -1.5239 2.5419
H -0.4940 -0.4182 4.0199
H -2.1190 1.1892 3.0106
H 0.6419 0.3855 -1.6228
H -1.5838 2.4504 -1.6404
H -0.1572 2.3184 -2.6441
H 0.0142 2.7611 -0.9481
H -1.1457 -0.0066 -3.2258
H -2.3497 -0.0115 -1.9315
H -1.1084 -1.2771 -2.0041

Rotational constants (GHz): 0.920, 0.388, 0.302

COc1c(Br)cccc1C1CC1, C10H11BrO

23
C10H11BrO
C 2.4176 0.9066 1.0651
O 2.1060 0.1377 -0.0938
C 0.9985 -0.6479 0.0761
C 1.1276 -1.9448 0.5740
Br 2.8383 -2.5936 1.0324
C 0.0247 -2.7715 0.7287
C -1.2293 -2.2873 0.3783
C -1.3686 -1.0011 -0.1239
C -0.2645 -0.1626 -0.2866
C -0.3874 1.2136 -0.8241
C -1.4866 1.5612 -1.7945
C -1.5413 2.0894 -0.3957
H 2.5966 0.2565 1.9221
H 1.6055 1.5991 1.2952
H 3.3211 1.4617 0.8325
H 0.1527 -3.7718 1.1140
H -2.0980 -2.9196 0.4930
H -2.3532 -0.6447 -0.3956
H 0.5556 1.7109 -0.9857
H -2.1725 0.7735 -2.0674
H -1.2422 2.2481 -2.5898
H -1.3425 3.1379 -0.2355
H -2.2583 1.6486 0.2811

Rotational constants (GHz): 1.396, 0.420, 0.339

COc1c(C=O)cccc1Cc1ccccc1, C15H14O2

31
C15H14O2
C 1.2541 1.6611 0.4279
O 0.8202 0.7419 1.4328
C -0.5194 0.4473 1.3746
C -1.4700 1.3633 1.8327
C -1.0579 2.6380 2.4627
O -1.8360 3.5214 2.7514
C -2.8282 1.0443 1.7604
C -3.2260 -0.1836 1.2641
C -2.2643 -1.1039 0.8483
C -0.9051 -0.8092 0.8932
C 0.1320 -1.8071 0.4494
C 0.8409 -1.4087 -0.8242
C 2.2316 -1.3705 -0.8819
C 2.8852 -0.9817 -2.0471
C 2.1513 -0.6267 -3.1729
C 0.7608 -0.6683 -3.1273
C 0.1124 -1.0565 -1.9610
H 2.3242 1.7789 0.5666
H 1.0540 1.2658 -0.5681
H 0.7610 2.6277 0.5412
H 0.0139 2.7365 2.6891
H -3.5423 1.7712 2.1208
H -4.2747 -0.4385 1.2144
H -2.5746 -2.0751 0.4837
H 0.8749 -1.9320 1.2371
H -0.3583 -2.7722 0.3082
H 2.8051 -1.6293 -0.0012
H 3.9656 -0.9504 -2.0726
H 2.6566 -0.3192 -4.0773
H 0.1827 -0.3946 -3.9988
H -0.9698 -1.0702 -1.9264

Rotational constants (GHz): 0.915, 0.310, 0.270

COc1c(O)cccc1OC(C)=O, C9H10O4

23
C9H10O4
C -1.7481 0.0616 -1.6843
O -0.9356 -0.9238 -1.0391
C 0.3207 -0.4608 -0.7330
C 1.3929 -0.9328 -1.4892
O 1.1670 -1.8077 -2.5001
C 2.6853 -0.5083 -1.2090
C 2.8990 0.3873 -0.1693
C 1.8410 0.8511 0.6063
C 0.5606 0.4128 0.3190
O -0.5185 0.8833 1.0575
C -1.0245 0.0119 1.9864
C -2.2387 0.6029 2.6328
O -0.5399 -1.0555 2.2199
H -2.7051 -0.4116 -1.8817
H -1.8863 0.9260 -1.0364
H -1.2899 0.3785 -2.6222
H 0.2302 -2.0354 -2.4612
H 3.5016 -0.8845 -1.8073
H 3.9034 0.7211 0.0467
H 1.9956 1.5332 1.4284
H -3.0336 0.6836 1.8932
H -2.5580 -0.0367 3.4473
H -2.0190 1.6040 2.9954

Rotational constants (GHz): 1.286, 0.652, 0.507